**Isomers of C7H12O2S2 (calculated, isolated molecules, 298.15 K, ±0.009 eV)**

| isomer | ΔH relative to the lowest isomer listed (eV) |
| --- | --- |
| C=CO[C@H](/C=C/[S@@](C)=O)SC | 0.000 |
| C=CO[C@H](/C=C/[S@](C)=O)SC | 0.008 |
| C=CO[C@H](/C=C\[S@@](C)=O)SC | 0.116 |
| C=CO[C@H](/C=C\[S@](C)=O)SC | 0.138 |